**Isomers of C5H9F3NO2P, calculated (gas phase, 298.15 K, ±0.9 kJ/mol)**

{"isomer": "CP(C)/C(COC(F)(F)F)=N\\O", "relative_enthalpy_kj_per_mol": 2.6}
{"isomer": "CP(C)/C(COC(F)(F)F)=N/O", "relative_enthalpy_kj_per_mol": 0.0}